**Acidities, computed (isolated molecules, 298.15 K, machine-learned potential, ±0.02 eV)**

**C#C[SiH2]CO**

ion formed: atom; deprotonation enthalpy (eV)
[C-]#C[SiH2]CO: C; 15.638

**C#C[SiH2]COc1ccccc1**

[C-]#C[SiH2]COc1ccccc1: C; 15.713

**C#C[SiH2]Cc1ccc(OC)cc1**

[C-]#C[SiH2]Cc1ccc(OC)cc1: C; 15.817

**C#C[SiH2]Cc1ccncc1**

[C-]#C[SiH2]Cc1ccncc1: C; 15.659